Binding of pairs of molecules, calculated (gas phase, best geometry found, against the relaxed molecules far apart, machine-learned potential, ±0.4 kJ/mol):

{"pair": "O=C=NCC=O with Fc1ccccc1", "energy_gained_on_contact_kj_per_mol": 23}
{"pair": "CC(C)=O with c1cc[nH]c1", "energy_gained_on_contact_kj_per_mol": 29}

21
O=C=NCC=O and Fc1ccccc1, energy gained on contact 23 kJ/mol
O 2.608 2.375 -0.402
C 2.417 1.390 0.195
N 2.260 0.477 0.975
C 1.717 -0.830 0.780
C 1.849 -1.333 -0.635
O 2.297 -0.673 -1.536
H 0.652 -0.846 1.036
H 2.212 -1.538 1.447
H 1.492 -2.364 -0.794
F -2.935 -0.997 1.754
C -2.197 -0.357 0.831
C -2.014 -0.955 -0.404
C -1.246 -0.287 -1.353
C -0.680 0.950 -1.060
C -0.886 1.527 0.190
C -1.648 0.871 1.152
H -2.471 -1.912 -0.608
H -1.087 -0.736 -2.323
H -0.074 1.458 -1.796
H -0.445 2.486 0.420
H -1.820 1.295 2.130

20
CC(C)=O and c1cc[nH]c1, energy gained on contact 29 kJ/mol
C -1.037 0.624 1.440
C -0.815 1.875 0.633
C -1.465 3.132 1.142
O -0.144 1.881 -0.381
H -0.501 -0.216 1.011
H -0.714 0.788 2.468
H -2.104 0.402 1.474
H -2.532 2.969 1.293
H -1.305 3.946 0.443
H -1.041 3.391 2.113
C 0.779 -2.934 -1.572
C 1.954 -2.705 -0.807
C 2.019 -1.354 -0.559
N 0.937 -0.761 -1.148
C 0.173 -1.714 -1.761
H 0.423 -3.878 -1.946
H 2.670 -3.440 -0.483
H 2.746 -0.771 -0.022
H 0.686 0.213 -1.057
H -0.729 -1.449 -2.282